**Computed conformers (gas phase, atoms numbered as in the SMILES, hydrogens last, ±0.1 kcal/mol)**

Cc1ccc(C/C=C/Br)cc1

conformer,shape,energy above the lowest (kcal/mol)
1,C4-C5-C6-C7 -89°; C5-C6-C7-C8 0°,0.00
2,C4-C5-C6-C7 124°; C5-C6-C7-C8 117°,0.25

Cc1ccc(C/C=C/CO)cc1

conformer,shape,energy above the lowest (kcal/mol)
1,C4-C5-C6-C7 98°; C5-C6-C7-C8 119°; C7-C8-C9-O10 118°; C8-C9-O10-H24 -55°,0.00
2,C4-C5-C6-C7 90°; C5-C6-C7-C8 -1°; C7-C8-C9-O10 -120°; C8-C9-O10-H24 53°,0.01
3,C4-C5-C6-C7 -77°; C5-C6-C7-C8 119°; C7-C8-C9-O10 -119°; C8-C9-O10-H24 54°,0.14
4,C4-C5-C6-C7 -89°; C5-C6-C7-C8 2°; C7-C8-C9-O10 7°; C8-C9-O10-H24 60°,0.41
5,C4-C5-C6-C7 77°; C5-C6-C7-C8 -119°; C7-C8-C9-O10 7°; C8-C9-O10-H24 59°,0.86

Cc1ccc(C/C=C\CO)cc1

conformer,shape,energy above the lowest (kcal/mol)
1,C4-C5-C6-C7 -133°; C5-C6-C7-C8 59°; C7-C8-C9-O10 -101°; C8-C9-O10-H24 63°,0.00
2,C4-C5-C6-C7 79°; C5-C6-C7-C8 91°; C7-C8-C9-O10 -101°; C8-C9-O10-H24 52°,0.14
3,C4-C5-C6-C7 85°; C5-C6-C7-C8 100°; C7-C8-C9-O10 -105°; C8-C9-O10-H24 48°,0.14
4,C4-C5-C6-C7 85°; C5-C6-C7-C8 -114°; C7-C8-C9-O10 116°; C8-C9-O10-H24 -49°,0.23
5,C4-C5-C6-C7 101°; C5-C6-C7-C8 113°; C7-C8-C9-O10 122°; C8-C9-O10-H24 -54°,0.28

Cc1ccc(C/C=C/N)cc1

conformer,shape,energy above the lowest (kcal/mol)
1,C4-C5-C6-C7 130°; C5-C6-C7-C8 114°; C7-C8-N9-H21 -18°,0.00
2,C4-C5-C6-C7 129°; C5-C6-C7-C8 119°; C7-C8-N9-H21 145°,0.02
3,C4-C5-C6-C7 88°; C5-C6-C7-C8 4°; C7-C8-N9-H21 147°,0.09
4,C4-C5-C6-C7 91°; C5-C6-C7-C8 -4°; C7-C8-N9-H21 -147°,0.12